## Conformers, computed (isolated molecules, atoms numbered as in the SMILES, hydrogens last, machine-learned potential, ±0.4 kJ/mol)

### N#C[C@@H]1C[C@@]1(C(=O)O)C(F)F

conformer: shape | ΔE (kJ/mol)
1: C4-C5-C6-O7 168°; C5-C6-O8-H15 -175°; C4-C5-C9-F10 39° | 0.00
2: C4-C5-C6-O7 -10°; C5-C6-O8-H15 179°; C4-C5-C9-F10 37° | 0.64
3: C4-C5-C6-O7 -25°; C5-C6-O8-H15 180°; C4-C5-C9-F10 138° | 3.69
4: C4-C5-C6-O7 -14°; C5-C6-O8-H15 180°; C4-C5-C9-F10 -93° | 13.12
5: C4-C5-C6-O7 -4°; C5-C6-O8-H15 2°; C4-C5-C9-F10 -90° | 24.61

### N#C[C@@H]1C[C@]1(Oc1cccc(Oc2ccsc2)c1)S(N)(=O)=O

1: C4-C5-O6-C7 134°; C5-O6-C7-C8 -171°; C10-C11-O12-C13 -177°; C11-O12-C13-C14 -77°; C4-C5-S19-N20 -123° | 0.00
2: C4-C5-O6-C7 139°; C5-O6-C7-C8 170°; C10-C11-O12-C13 -179°; C11-O12-C13-C14 86°; C4-C5-S19-N20 -130° | 6.59
3: C4-C5-O6-C7 160°; C5-O6-C7-C8 -54°; C10-C11-O12-C13 141°; C11-O12-C13-C14 164°; C4-C5-S19-N20 -129° | 10.94
4: C4-C5-O6-C7 145°; C5-O6-C7-C8 -16°; C10-C11-O12-C13 144°; C11-O12-C13-C14 157°; C4-C5-S19-N20 -126° | 11.94
5: C4-C5-O6-C7 138°; C5-O6-C7-C8 -5°; C10-C11-O12-C13 99°; C11-O12-C13-C14 179°; C4-C5-S19-N20 -125° | 12.95

### N#C[C@@H]1C[C@H]1Cc1cnccc1C(F)(F)F

1: C4-C5-C6-C7 154°; C5-C6-C7-C8 -87°; C11-C12-C13-F14 5° | 0.00
2: C4-C5-C6-C7 -85°; C5-C6-C7-C8 85°; C11-C12-C13-F14 115° | 0.14
3: C4-C5-C6-C7 154°; C5-C6-C7-C8 65°; C11-C12-C13-F14 119° | 1.15
4: C4-C5-C6-C7 -84°; C5-C6-C7-C8 -64°; C11-C12-C13-F14 120° | 1.59

### N#C[C@@H]1C[C@H]1OC(=O)c1cccc2[nH]nnc12

1: C4-C5-O6-C7 160°; C5-O6-C7-O8 2°; O6-C7-C9-C10 -173° | 0.00
2: C4-C5-O6-C7 -89°; C5-O6-C7-O8 0°; O6-C7-C9-C10 15° | 9.42
3: C4-C5-O6-C7 -91°; C5-O6-C7-O8 -1°; O6-C7-C9-C10 -10° | 10.00
4: C4-C5-O6-C7 156°; C5-O6-C7-O8 -1°; O6-C7-C9-C10 -19° | 10.05
5: C4-C5-O6-C7 38°; C5-O6-C7-O8 3°; O6-C7-C9-C10 -177° | 11.62

### N#C[C@@H]1C[C@@H]1Oc1c(Br)cccc1NC(=O)c1ccnnc1

1: C4-C5-O6-C7 59°; C5-O6-C7-C8 68°; C12-C13-N14-C15 -18°; C13-N14-C15-O16 -7°; N14-C15-C17-C18 154° | 0.00
2: C4-C5-O6-C7 148°; C5-O6-C7-C8 -71°; C12-C13-N14-C15 14°; C13-N14-C15-O16 2°; N14-C15-C17-C18 25° | 0.90
3: C4-C5-O6-C7 70°; C5-O6-C7-C8 71°; C12-C13-N14-C15 15°; C13-N14-C15-O16 1°; N14-C15-C17-C18 -146° | 5.99

### N#C[C@@H]1C[C@H]1Oc1c(Br)cccc1NC(=O)c1ccnnc1

1: C4-C5-O6-C7 140°; C5-O6-C7-C8 74°; C12-C13-N14-C15 -12°; C13-N14-C15-O16 -1°; N14-C15-C17-C18 160° | 0.00
2: C4-C5-O6-C7 -163°; C5-O6-C7-C8 -72°; C12-C13-N14-C15 0°; C13-N14-C15-O16 0°; N14-C15-C17-C18 161° | 2.23
3: C4-C5-O6-C7 142°; C5-O6-C7-C8 73°; C12-C13-N14-C15 2°; C13-N14-C15-O16 -2°; N14-C15-C17-C18 28° | 4.78
4: C4-C5-O6-C7 -90°; C5-O6-C7-C8 102°; C12-C13-N14-C15 -18°; C13-N14-C15-O16 -4°; N14-C15-C17-C18 157° | 4.89
5: C4-C5-O6-C7 -168°; C5-O6-C7-C8 -79°; C12-C13-N14-C15 -1°; C13-N14-C15-O16 0°; N14-C15-C17-C18 -27° | 6.16